## Bonds broken and formed, calculated (isolated molecules, 298.15 K, bond dissociation enthalpies in kJ/mol, ±2 kJ/mol)

Cc1ccc(CC(CO)C2CCC2)cc1 + C (methane) -> CC(CO)C1CCC1 + Cc1ccc(C)cc1
Broken: C-C in Cc1ccc(CC(CO)C2CCC2)cc1 321.0, C-H in C (methane) 438.0
Formed: C-C in CC(CO)C1CCC1 370.6, C-H in Cc1ccc(C)cc1 373.4
ΔH = 759.0 - 744.0 = 15.0 kJ/mol

N#CCC(Br)CO + C (methane) -> CC#N (acetonitrile) + CC(Br)CO
Broken: C-C in N#CCC(Br)CO 489.1, C-H in C (methane) 438.0
Formed: C-C in CC#N (acetonitrile) 511.7, C-H in CC(Br)CO 417.3
ΔH = 927.1 - 929.0 = -1.9 kJ/mol

N#CCCC(CO)B(O)O + ClCl (chlorine) -> N#CCCCl + OCC(Cl)B(O)O
Broken: C-C in N#CCCC(CO)B(O)O 350.1, Cl-Cl in ClCl (chlorine) 242.0
Formed: C-Cl in N#CCCCl 351.6, C-Cl in OCC(Cl)B(O)O 331.4
ΔH = 592.1 - 683.0 = -90.9 kJ/mol